# Computed conformers (gas phase, atoms numbered as in the SMILES, hydrogens last, ±0.004 eV)

## Nc1cccc(OCF)c1

conformer,shape,relative energy (eV)
1,H11-N1-C2-C3 27°; C5-C6-O7-C8 18°; C6-O7-C8-F9 -79°,0.000
2,H11-N1-C2-C3 -156°; C5-C6-O7-C8 -162°; C6-O7-C8-F9 -79°,0.001
3,H11-N1-C2-C3 -158°; C5-C6-O7-C8 -2°; C6-O7-C8-F9 -178°,0.139
4,H11-N1-C2-C3 155°; C5-C6-O7-C8 177°; C6-O7-C8-F9 -178°,0.158

## Nc1cccc(OCO)c1

conformer,shape,relative energy (eV)
1,H11-N1-C2-C3 -26°; C5-C6-O7-C8 -167°; C6-O7-C8-O9 -76°; O7-C8-O9-H18 -63°,0.000
2,H11-N1-C2-C3 156°; C5-C6-O7-C8 13°; C6-O7-C8-O9 -76°; O7-C8-O9-H18 -63°,0.003
3,H11-N1-C2-C3 26°; C5-C6-O7-C8 -5°; C6-O7-C8-O9 -74°; O7-C8-O9-H18 68°,0.045
4,H11-N1-C2-C3 154°; C5-C6-O7-C8 172°; C6-O7-C8-O9 -73°; O7-C8-O9-H18 66°,0.069
5,H11-N1-C2-C3 28°; C5-C6-O7-C8 5°; C6-O7-C8-O9 178°; O7-C8-O9-H18 -62°,0.085

## O=C(O)COc1cccc(C(=O)O)c1

conformer,shape,relative energy (eV)
1,O1-C2-O3-H15 0°; O1-C2-C4-O5 -4°; C2-C4-O5-C6 -74°; C4-O5-C6-C7 -180°; C9-C10-C11-O12 -180°,0.000
2,O1-C2-O3-H15 0°; O1-C2-C4-O5 3°; C2-C4-O5-C6 75°; C4-O5-C6-C7 178°; C9-C10-C11-O12 -1°,0.018
3,O1-C2-O3-H15 0°; O1-C2-C4-O5 0°; C2-C4-O5-C6 180°; C4-O5-C6-C7 -180°; C9-C10-C11-O12 -180°,0.034
4,O1-C2-O3-H15 -1°; O1-C2-C4-O5 -4°; C2-C4-O5-C6 -75°; C4-O5-C6-C7 2°; C9-C10-C11-O12 0°,0.038
5,O1-C2-O3-H15 -1°; O1-C2-C4-O5 -1°; C2-C4-O5-C6 -77°; C4-O5-C6-C7 4°; C9-C10-C11-O12 -180°,0.042

## O=C(O)COc1cccc(C2CC2)c1

conformer,shape,relative energy (eV)
1,O1-C2-O3-H15 178°; O1-C2-C4-O5 -163°; C2-C4-O5-C6 80°; C4-O5-C6-C7 168°; C9-C10-C11-C12 -147°,0.000
2,O1-C2-O3-H15 1°; O1-C2-C4-O5 8°; C2-C4-O5-C6 75°; C4-O5-C6-C7 -1°; C9-C10-C11-C12 36°,0.004
3,O1-C2-O3-H15 0°; O1-C2-C4-O5 0°; C2-C4-O5-C6 -180°; C4-O5-C6-C7 -1°; C9-C10-C11-C12 145°,0.026
4,O1-C2-O3-H15 0°; O1-C2-C4-O5 0°; C2-C4-O5-C6 -180°; C4-O5-C6-C7 0°; C9-C10-C11-C12 35°,0.027
5,O1-C2-O3-H15 -180°; O1-C2-C4-O5 -180°; C2-C4-O5-C6 -179°; C4-O5-C6-C7 179°; C9-C10-C11-C12 -55°,0.039

## O=C(O)COc1cccc(O)c1

conformer,shape,relative energy (eV)
1,O1-C2-O3-H13 180°; O1-C2-C4-O5 -180°; C2-C4-O5-C6 -179°; C4-O5-C6-C7 180°; C9-C10-O11-H19 0°,0.000
2,O1-C2-O3-H13 -1°; O1-C2-C4-O5 157°; C2-C4-O5-C6 -70°; C4-O5-C6-C7 -1°; C9-C10-O11-H19 -180°,0.002
3,O1-C2-O3-H13 -1°; O1-C2-C4-O5 -8°; C2-C4-O5-C6 -75°; C4-O5-C6-C7 -1°; C9-C10-O11-H19 180°,0.004
4,O1-C2-O3-H13 180°; O1-C2-C4-O5 -180°; C2-C4-O5-C6 -180°; C4-O5-C6-C7 0°; C9-C10-O11-H19 0°,0.004
5,O1-C2-O3-H13 0°; O1-C2-C4-O5 0°; C2-C4-O5-C6 -179°; C4-O5-C6-C7 -1°; C9-C10-O11-H19 180°,0.024

## O=C(O)c1cccc(OCCO)c1

conformer,shape,relative energy (eV)
1,O1-C2-O3-H14 0°; O1-C2-C4-C5 -180°; C7-C8-O9-C10 179°; C8-O9-C10-C11 -178°; O9-C10-C11-O12 64°,0.000
2,O1-C2-O3-H14 0°; O1-C2-C4-C5 -1°; C7-C8-O9-C10 178°; C8-O9-C10-C11 179°; O9-C10-C11-O12 -63°,0.016
3,O1-C2-O3-H14 0°; O1-C2-C4-C5 -179°; C7-C8-O9-C10 2°; C8-O9-C10-C11 177°; O9-C10-C11-O12 -63°,0.028
4,O1-C2-O3-H14 0°; O1-C2-C4-C5 0°; C7-C8-O9-C10 1°; C8-O9-C10-C11 -179°; O9-C10-C11-O12 63°,0.029